Computed reaction energies (gas phase, 298.15 K, machine-learned potential, ±3 kJ/mol)

reaction: type; reaction enthalpy (kJ/mol); Gibbs energy of reaction (kJ/mol)
CC(=O)Oc1ccc(Br)cc1 + C ⇌ CC + O=COc1ccc(Br)cc1: exchange of groups with methane; 44; 42
CC(=O)Oc1ccc(Br)cc1 + ClCl ⇌ O=C(CCl)Oc1ccc(Br)cc1 + Cl: chlorination of a saturated carbon; -94; -90
CC(=O)Oc1ccc(Br)cc1 + O[N+](=O)[O-] ⇌ CC(=O)Oc1ccc(Br)cc1[N+](=O)[O-] + O: nitration of the aromatic ring with nitric acid; -105; -97
CC(=O)Oc1ccc(Br)cc1 + ClCl ⇌ CC(=O)Oc1ccc(Br)cc1Cl + Cl: chlorination of the aromatic ring; -116; -114
CC(=O)Oc1ccc(Br)cc1 + O[N+](=O)[O-] ⇌ CC(=O)Oc1ccc(Br)c([N+](=O)[O-])c1 + O: nitration of the aromatic ring with nitric acid; -95; -89
CC(=O)Oc1ccc(Br)cc1 + ClCl ⇌ CC(=O)Oc1ccc(Br)c(Cl)c1 + Cl: chlorination of the aromatic ring; -112; -110
CC(=O)Oc1ccc(Br)cc1 + O ⇌ CC(=O)O + Oc1ccc(Br)cc1: hydrolysis of the C(=O)-O bond; -9; -14
CC(=O)Oc1ccc(Br)cc1 + Cl ⇌ CC(=O)Oc1ccc(Cl)cc1 + Br: exchange of bromine for chlorine; 5; 4